Computed deprotonation enthalpies of CC(C#N)CO (gas phase, 298.15 K, from a machine-learned potential, ±0.018 eV)

| ion formed | atom | deprotonation enthalpy (eV) |
| --- | --- | --- |
| CC(C#N)C[O-] | O | 15.665 |
| C[C-](C#N)CO | C | 15.909 |